Conformers (calculated, gas phase, atoms numbered as in the SMILES, hydrogens last, machine-learned potential, ±0.1 kcal/mol):

CS[C@@H](C#N)Sc1ccc(Cl)nn1:

{"conformer": "1", "shape": "C1-S2-C3-C4 -52°; S2-C3-S6-C7 72°; C3-S6-C7-C8 -167°", "relative_energy_kcal_per_mol": 0.00}
{"conformer": "2", "shape": "C1-S2-C3-C4 -51°; S2-C3-S6-C7 172°; C3-S6-C7-C8 167°", "relative_energy_kcal_per_mol": 0.59}
{"conformer": "3", "shape": "C1-S2-C3-C4 70°; S2-C3-S6-C7 82°; C3-S6-C7-C8 -169°", "relative_energy_kcal_per_mol": 1.32}
{"conformer": "4", "shape": "C1-S2-C3-C4 162°; S2-C3-S6-C7 163°; C3-S6-C7-C8 171°", "relative_energy_kcal_per_mol": 1.67}

CC(C)(C)Cc1ccnc2nccnc12:

{"conformer": "1", "shape": "C1-C2-C5-C6 176°; C2-C5-C6-C7 86°", "relative_energy_kcal_per_mol": 0.00}
{"conformer": "2", "shape": "C1-C2-C5-C6 63°; C2-C5-C6-C7 0°", "relative_energy_kcal_per_mol": 4.14}